# Reaction energies, computed (isolated molecules, 298.15 K, ±0.7 kcal/mol)

| reaction | ΔH (kcal/mol) | Gibbs energy of reaction (kcal/mol) |
| --- | --- | --- |
| ON=C(Cc1ccc(F)cc1)c1ccc(F)cc1 + C (methane) → Cc1ccc(F)cc1 + ON=CCc1ccc(F)cc1 | 8.0 | 3.7 |
| ON=C(Cc1ccccc1)Cc1ccco1 + [H][H] (hydrogen) → ONC(Cc1ccccc1)Cc1ccco1 | -12.3 | -3.5 |
| ON=C(Cl)CS + C (methane) → CCS + ON=CCl | 6.8 | 4.7 |
| ON=C(F)CCl + ClCl (chlorine) → ON=C(F)C(Cl)Cl + Cl (hydrogen chloride) | -23.5 | -22.9 |